Calculated conformers (gas phase, atoms numbered as in the SMILES, hydrogens last, from a machine-learned potential, ±0.004 eV):

**C=CCS(=O)(=O)[C@H]1CCSc2nnc(C)c(S)c2[C@H]1C(C)=O**

conformer,shape,energy above the lowest (eV)
1,C1-C2-C3-S4 -127°; C2-C3-S4-O5 -41°; C3-S4-C7-C8 -56°; C14-C16-S17-H36 9°; C18-C19-C20-C21 -34°,0.000
2,C1-C2-C3-S4 -85°; C2-C3-S4-O5 159°; C3-S4-C7-C8 -63°; C14-C16-S17-H36 12°; C18-C19-C20-C21 -36°,0.105
3,C1-C2-C3-S4 -124°; C2-C3-S4-O5 -57°; C3-S4-C7-C8 63°; C14-C16-S17-H36 148°; C18-C19-C20-C21 -54°,0.111
4,C1-C2-C3-S4 -83°; C2-C3-S4-O5 56°; C3-S4-C7-C8 146°; C14-C16-S17-H36 -48°; C18-C19-C20-C21 -52°,0.170
5,C1-C2-C3-S4 -92°; C2-C3-S4-O5 -174°; C3-S4-C7-C8 102°; C14-C16-S17-H36 147°; C18-C19-C20-C21 -60°,0.218

**C=CCS(=O)(=O)[C@H]1CCSc2nnc(C)c(S)c2[C@@H]1C(C)=O**

conformer,shape,energy above the lowest (eV)
1,C1-C2-C3-S4 -129°; C2-C3-S4-O5 -32°; C3-S4-C7-C8 167°; C14-C16-S17-H36 148°; C18-C19-C20-C21 33°,0.000
2,C1-C2-C3-S4 114°; C2-C3-S4-O5 38°; C3-S4-C7-C8 157°; C14-C16-S17-H36 -30°; C18-C19-C20-C21 31°,0.094
3,C1-C2-C3-S4 77°; C2-C3-S4-O5 -45°; C3-S4-C7-C8 164°; C14-C16-S17-H36 -25°; C18-C19-C20-C21 30°,0.156
4,C1-C2-C3-S4 -119°; C2-C3-S4-O5 172°; C3-S4-C7-C8 -75°; C14-C16-S17-H36 -150°; C18-C19-C20-C21 -89°,0.228
5,C1-C2-C3-S4 -82°; C2-C3-S4-O5 70°; C3-S4-C7-C8 138°; C14-C16-S17-H36 -169°; C18-C19-C20-C21 65°,0.234